Reaction enthalpies from bond strengths (calculated, gas phase, 298.15 K, bond dissociation enthalpies in kJ/mol, ±2 kJ/mol)

CCCC(O)CC#N + Br -> CCCC(O)Br + CC#N; broken C-C in CCCC(O)CC#N 340.5, Br-H in Br 364.7; formed C-Br in CCCC(O)Br 294.1, C-H in CC#N 403.1; ΔH 705.2 - 697.2 = 8.0 kJ/mol

N#Cc1ccc(S)s1 + OO -> Oc1ccc(S)s1 + N#CO; broken C-C in N#Cc1ccc(S)s1 568.2, O-O in OO 209.5; formed C-O in Oc1ccc(S)s1 461.2, C-O in N#CO 491.9; ΔH 777.7 - 953.1 = -175.4 kJ/mol

OCc1ccc(F)s1 + Br -> OCc1ccc(Br)s1 + F; broken C-F in OCc1ccc(F)s1 518.9, Br-H in Br 364.7; formed C-Br in OCc1ccc(Br)s1 349.2, F-H in F 570.3; ΔH 883.6 - 919.5 = -35.9 kJ/mol

CC(C)C1CCCC1O + CCl -> CC1CCCC1O + CC(C)Cl; broken C-C in CC(C)C1CCCC1O 354.7, C-Cl in CCl 349.7; formed C-C in CC1CCCC1O 363.3, C-Cl in CC(C)Cl 356.8; ΔH 704.4 - 720.1 = -15.7 kJ/mol

CC(=O)NCNCC#N + S -> CC(=O)S + N#CCNCN; broken C-N in CC(=O)NCNCC#N 414.5, S-H in S 380.5; formed C-S in CC(=O)S 310.1, N-H in N#CCNCN 425.7; ΔH 795.0 - 735.8 = 59.2 kJ/mol